Calculated conformers (gas phase, atoms numbered as in the SMILES, hydrogens last, ±0.1 kcal/mol)

C[Si](C)(C)C#CCOc1ccccc1

conformer  shape                                 ΔE (kcal/mol)
1          C6-C7-O8-C9 72°; C7-O8-C9-C10 -2°     0.00
2          C6-C7-O8-C9 -72°; C7-O8-C9-C10 -178°  0.01
3          C6-C7-O8-C9 -69°; C7-O8-C9-C10 178°   0.08
4          C6-C7-O8-C9 180°; C7-O8-C9-C10 1°     0.95

NC(=O)COc1cccc(-c2ccccc2)c1

conformer  shape                                                                                          ΔE (kcal/mol)
1          H18-N1-C2-O3 -172°; N1-C2-C4-O5 -25°; C2-C4-O5-C6 -74°; C4-O5-C6-C7 -178°; C9-C10-C11-C12 37°  0.00
2          H18-N1-C2-O3 6°; N1-C2-C4-O5 21°; C2-C4-O5-C6 78°; C4-O5-C6-C7 173°; C9-C10-C11-C12 -142°      0.24
3          H18-N1-C2-O3 173°; N1-C2-C4-O5 21°; C2-C4-O5-C6 77°; C4-O5-C6-C7 -6°; C9-C10-C11-C12 141°      0.28
4          H18-N1-C2-O3 5°; N1-C2-C4-O5 20°; C2-C4-O5-C6 79°; C4-O5-C6-C7 -7°; C9-C10-C11-C12 39°         0.34
5          H18-N1-C2-O3 -179°; N1-C2-C4-O5 1°; C2-C4-O5-C6 -177°; C4-O5-C6-C7 -3°; C9-C10-C11-C12 39°     0.36

C=C(/C=C\C(F)F)SC

conformer  shape                                                  ΔE (kcal/mol)
1          C1-C2-C3-C4 50°; C3-C4-C5-F6 141°; C1-C2-S8-C9 -136°   0.00
2          C1-C2-C3-C4 151°; C3-C4-C5-F6 108°; C1-C2-S8-C9 125°   1.39
3          C1-C2-C3-C4 -55°; C3-C4-C5-F6 103°; C1-C2-S8-C9 -161°  1.88